Enthalpies of isomers, computed (isolated molecules, 298.15 K)

**C8H12BFN2O8S2 (±0.014 eV)**

| isomer | ΔH relative to the lowest isomer listed (eV) |
| --- | --- |
| NS(=O)(=O)[C@]1(B(O)O)C[C@H](NS(=O)(=O)c2ccoc2)O[C@H]1F | 0.000 |
| NS(=O)(=O)[C@]1(B(O)O)C[C@@H](NS(=O)(=O)c2ccoc2)O[C@@H]1F | 0.004 |
| NS(=O)(=O)[C@]1(B(O)O)C[C@H](NS(=O)(=O)c2ccoc2)O[C@@H]1F | 0.025 |
| NS(=O)(=O)[C@]1(B(O)O)C[C@@H](NS(=O)(=O)c2ccoc2)O[C@H]1F | 0.072 |

**C15H27NO5S (±0.014 eV)**

| isomer | ΔH relative to the lowest isomer listed (eV) |
| --- | --- |
| CS[C@H]1CCC[C@H](NC(C)=O)[C@H]2[C@H]1C[C@@H]2C(O)(O)[C@H](O)CO | 0.000 |
| CS[C@H]1CCC[C@H](NC(C)=O)[C@H]2[C@@H]1C[C@@H]2C(O)(O)[C@@H](O)CO | 0.027 |
| CS[C@H]1CCC[C@H](NC(C)=O)[C@H]2[C@H]1C[C@@H]2C(O)(O)[C@@H](O)CO | 0.036 |
| CS[C@H]1CCC[C@H](NC(C)=O)[C@@H]2[C@H]1C[C@@H]2C(O)(O)[C@H](O)CO | 0.105 |

**C7H8O2 (±0.018 eV)**

| isomer | ΔH relative to the lowest isomer listed (eV) |
| --- | --- |
| C#CC/C=C/CC(=O)O | 0.000 |
| C#C/C=C\COC(C)=O | 0.247 |
| C=CC=C=COC(C)=O | 0.287 |
| CC#C[C@H](C=O)/C=C\O | 0.827 |

**C6H6F2N4OS (±0.01 eV)**

| isomer | ΔH relative to the lowest isomer listed (eV) |
| --- | --- |
| O/N=C\Nc1ncc(C(F)(F)S)cn1 | 0.000 |
| O/N=C/Nc1ncc(C(F)(F)S)cn1 | 0.152 |

**C17H23N5S (±0.04 eV)**

| isomer | ΔH relative to the lowest isomer listed (eV) |
| --- | --- |
| CS[C@H]1CCc2ncncc2[C@H](CCc2cnccc2N)CN1 | 0.000 |
| c1cnc2c(CN[C@H]3CC[C@@H]4SCCCC[C@H]4C3)cnnc2n1 | 1.158 |
| Cc1cscc1Cc1ncc(N)n1/C=N/[C@]12CCNCC[C@H]1C2 | 1.287 |
| CC(C)[C@H]1CCCN[C@H]1Cc1ncc(/N=N/c2ccccn2)s1 | 1.388 |

**C3H4BrFO2 (±0.014 eV)**

| isomer | ΔH relative to the lowest isomer listed (eV) |
| --- | --- |
| O=C(CBr)OCF | 0.000 |
| O=C(CF)OCBr | 0.262 |

**C10H16Si (±0.009 eV)**

| isomer | ΔH relative to the lowest isomer listed (eV) |
| --- | --- |
| CC#C/C=C\C=C\[Si](C)(C)C | 0.000 |
| CC#C/C=C/C=C/[Si](C)(C)C | 0.010 |
| CC#C/C=C/C=C\[Si](C)(C)C | 0.083 |
| CC#C/C=C\C=C/[Si](C)(C)C | 0.090 |

**C7H10F2 (±0.008 eV)**

| isomer | ΔH relative to the lowest isomer listed (eV) |
| --- | --- |
| C=C[C@H](F)C[C@@H](F)C=C | 0.000 |
| C=C[C@H](F)C[C@H](F)C=C | 0.027 |